**Computed bond dissociation enthalpy by substituent (gas phase, 298.15 K, from a machine-learned potential, ±2 kJ/mol)**

| substituent | molecule | product | bond dissociation enthalpy (kJ/mol) |
| --- | --- | --- | --- |
| 4-cyanophenyl | C#Cc1ccc(-c2ccc(C#N)cc2)[nH]1 | C#Cc1c[c]c(-c2ccc(C#N)cc2)[nH]1 + [H] | 499 |
| cyclobutyl | C#Cc1ccc(C2CCC2)[nH]1 | C#Cc1c[c]c(C2CCC2)[nH]1 + [H] | 500 |
| ethyl | C#Cc1ccc(CC)[nH]1 | C#Cc1c[c]c(CC)[nH]1 + [H] | 500 |
| benzyl | C#Cc1ccc(Cc2ccccc2)[nH]1 | C#Cc1c[c]c(Cc2ccccc2)[nH]1 + [H] | 500 |
| H | C#Cc1ccc[nH]1 | C#Cc1c[c]c[nH]1 + [H] | 500 |
| vinyl | C#Cc1ccc(C=C)[nH]1 | C#Cc1c[c]c(C=C)[nH]1 + [H] | 501 |
| methoxy | C#Cc1ccc(OC)[nH]1 | C#Cc1c[c]c(OC)[nH]1 + [H] | 503 |
| methoxycarbonyl | C#Cc1ccc(C(=O)OC)[nH]1 | C#Cc1c[c]c(C(=O)OC)[nH]1 + [H] | 504 |
| methylsulfonyl | C#Cc1ccc(S(C)(=O)=O)[nH]1 | C#Cc1c[c]c(S(C)(=O)=O)[nH]1 + [H] | 506 |
| acetoxy | C#Cc1ccc(OC(C)=O)[nH]1 | C#Cc1c[c]c(OC(C)=O)[nH]1 + [H] | 506 |
| fluoro | C#Cc1ccc(F)[nH]1 | C#Cc1c[c]c(F)[nH]1 + [H] | 508 |

| substituent | molecule | product | bond dissociation enthalpy (kJ/mol) |
| --- | --- | --- | --- |
| 4-methylphenyl | Cc1ccc(-c2cc(CN)no2)cc1 | Cc1ccc(-c2[c]c(CN)no2)cc1 + [H] | 505 |
| ethyl | CCc1cc(CN)no1 | CCc1[c]c(CN)no1 + [H] | 506 |
| methyl | Cc1cc(CN)no1 | Cc1[c]c(CN)no1 + [H] | 507 |
| H | NCc1ccon1 | NCc1[c]con1 + [H] | 508 |
| fluoromethyl | NCc1cc(CF)on1 | NCc1[c]c(CF)on1 + [H] | 510 |
| mercapto | NCc1cc(S)on1 | NCc1[c]c(S)on1 + [H] | 510 |
| methylthio | CSc1cc(CN)no1 | CSc1[c]c(CN)no1 + [H] | 510 |
| ethynyl | C#Cc1cc(CN)no1 | C#Cc1[c]c(CN)no1 + [H] | 510 |
| hydroxymethyl | NCc1cc(CO)on1 | NCc1[c]c(CO)on1 + [H] | 510 |
| carboxymethyl | NCc1cc(CC(=O)O)on1 | NCc1[c]c(CC(=O)O)on1 + [H] | 511 |
| methoxycarbonyl | COC(=O)c1cc(CN)no1 | COC(=O)c1[c]c(CN)no1 + [H] | 512 |
| acetamido | CC(=O)Nc1cc(CN)no1 | CC(=O)Nc1[c]c(CN)no1 + [H] | 512 |
| bromo | NCc1cc(Br)on1 | NCc1[c]c(Br)on1 + [H] | 512 |
| carbamoyl | NCc1cc(C(N)=O)on1 | NCc1[c]c(C(N)=O)on1 + [H] | 512 |
| trifluoromethyl | NCc1cc(C(F)(F)F)on1 | NCc1[c]c(C(F)(F)F)on1 + [H] | 513 |
| cyano | N#Cc1cc(CN)no1 | N#Cc1[c]c(CN)no1 + [H] | 514 |
| fluoro | NCc1cc(F)on1 | NCc1[c]c(F)on1 + [H] | 515 |
| nitro | NCc1cc([N+](=O)[O-])on1 | NCc1[c]c([N+](=O)[O-])on1 + [H] | 516 |
| methylsulfonyl | CS(=O)(=O)c1cc(CN)no1 | CS(=O)(=O)c1[c]c(CN)no1 + [H] | 517 |